Conformers, computed (isolated molecules, atoms numbered as in the SMILES, hydrogens last, from a machine-learned potential, ±0.4 kJ/mol)

**C#C[C@]1(C)CCCC[C@H](/N=N/C2CCCCC2)CC1**

{"conformer": "1", "shape": "C8-C9-N10-N11 122°; N10-N11-C12-C13 -121°; N11 on C12 equatorial", "relative_energy_kj_per_mol": 0.0}
{"conformer": "2", "shape": "C8-C9-N10-N11 128°; N10-N11-C12-C13 -117°; N11 on C12 equatorial", "relative_energy_kj_per_mol": 0.0}
{"conformer": "3", "shape": "C8-C9-N10-N11 132°; N10-N11-C12-C13 123°; N11 on C12 equatorial", "relative_energy_kj_per_mol": 5.3}
{"conformer": "4", "shape": "C8-C9-N10-N11 118°; N10-N11-C12-C13 -132°; N11 on C12 equatorial", "relative_energy_kj_per_mol": 6.1}
{"conformer": "5", "shape": "C8-C9-N10-N11 118°; N10-N11-C12-C13 60°; N11 on C12 equatorial", "relative_energy_kj_per_mol": 7.1}

**C#C[C@]1(C)CCCC[C@@H](/N=N/C2CCCCC2)CC1**

{"conformer": "1", "shape": "C8-C9-N10-N11 -130°; N10-N11-C12-C13 116°; N11 on C12 equatorial", "relative_energy_kj_per_mol": 0.0}
{"conformer": "2", "shape": "C8-C9-N10-N11 -124°; N10-N11-C12-C13 125°; N11 on C12 equatorial", "relative_energy_kj_per_mol": 0.1}
{"conformer": "3", "shape": "C8-C9-N10-N11 32°; N10-N11-C12-C13 126°; N11 on C12 equatorial", "relative_energy_kj_per_mol": 7.6}
{"conformer": "4", "shape": "C8-C9-N10-N11 28°; N10-N11-C12-C13 -115°; N11 on C12 equatorial", "relative_energy_kj_per_mol": 13.2}

**CSCO[N+](=O)[O-]**

{"conformer": "1", "shape": "C1-S2-C3-O4 -70°; S2-C3-O4-N5 -75°; C3-O4-N5-O6 171°", "relative_energy_kj_per_mol": 0.0}
{"conformer": "2", "shape": "C1-S2-C3-O4 -71°; S2-C3-O4-N5 180°; C3-O4-N5-O6 -177°", "relative_energy_kj_per_mol": 4.1}
{"conformer": "3", "shape": "C1-S2-C3-O4 99°; S2-C3-O4-N5 -82°; C3-O4-N5-O6 -6°", "relative_energy_kj_per_mol": 4.7}
{"conformer": "4", "shape": "C1-S2-C3-O4 -180°; S2-C3-O4-N5 180°; C3-O4-N5-O6 -180°", "relative_energy_kj_per_mol": 21.1}

**SC(c1ccccc1)c1ccccc1**

{"conformer": "1", "shape": "H15-S1-C2-C3 -55°; S1-C2-C3-C4 -28°; S1-C2-C9-C10 -102°", "relative_energy_kj_per_mol": 0.0}
{"conformer": "2", "shape": "H15-S1-C2-C3 84°; S1-C2-C3-C4 -20°; S1-C2-C9-C10 -83°", "relative_energy_kj_per_mol": 1.6}

**N#CCOC(=S)C[C@H]1CO1**

{"conformer": "1", "shape": "C2-C3-O4-C5 -179°; C3-O4-C5-S6 0°; O4-C5-C7-C8 -87°; C5-C7-C8-C9 91°", "relative_energy_kj_per_mol": 0.0}
{"conformer": "2", "shape": "C2-C3-O4-C5 -76°; C3-O4-C5-S6 -3°; O4-C5-C7-C8 -87°; C5-C7-C8-C9 88°", "relative_energy_kj_per_mol": 0.0}
{"conformer": "3", "shape": "C2-C3-O4-C5 180°; C3-O4-C5-S6 0°; O4-C5-C7-C8 73°; C5-C7-C8-C9 91°", "relative_energy_kj_per_mol": 0.1}
{"conformer": "4", "shape": "C2-C3-O4-C5 -78°; C3-O4-C5-S6 1°; O4-C5-C7-C8 104°; C5-C7-C8-C9 -145°", "relative_energy_kj_per_mol": 0.4}
{"conformer": "5", "shape": "C2-C3-O4-C5 -180°; C3-O4-C5-S6 -1°; O4-C5-C7-C8 -57°; C5-C7-C8-C9 -144°", "relative_energy_kj_per_mol": 0.6}

**CS[C@H]1CC(=O)N(S)C1**

{"conformer": "1", "shape": "C1-S2-C3-C4 177°; C5-N7-S8-H16 80°", "relative_energy_kj_per_mol": 0.0}
{"conformer": "2", "shape": "C1-S2-C3-C4 68°; C5-N7-S8-H16 80°", "relative_energy_kj_per_mol": 0.5}
{"conformer": "3", "shape": "C1-S2-C3-C4 175°; C5-N7-S8-H16 -82°", "relative_energy_kj_per_mol": 2.2}
{"conformer": "4", "shape": "C1-S2-C3-C4 -54°; C5-N7-S8-H16 80°", "relative_energy_kj_per_mol": 2.7}
{"conformer": "5", "shape": "C1-S2-C3-C4 -59°; C5-N7-S8-H16 -1°", "relative_energy_kj_per_mol": 5.7}